Enthalpies of homolysis, calculated (isolated molecules, 298.15 K, ±0.5 kcal/mol):

FC(F)(F)C1CCC(C(F)(F)F)C1

bond  radicals formed                                    enthalpy of homolysis (kcal/mol)
C-F   fluorine atom, [F] + F[C](F)C1CCC(C(F)(F)F)C1      127.6
C-C   F[C](F)F + FC(F)(F)C1C[CH]CC1                      98.0
C-H   FC(F)(F)[C]1CCC(C(F)(F)F)C1 + hydrogen atom, [H]   98.1
C-H   FC(F)(F)C1[CH]CC(C(F)(F)F)C1 + hydrogen atom, [H]  98.0
C-H   FC(F)(F)C1[CH]C(C(F)(F)F)CC1 + hydrogen atom, [H]  98.4

FC1CCC(C(F)(F)F)C1

bond  radicals formed                             enthalpy of homolysis (kcal/mol)
C-F   fluorine atom, [F] + FC(F)(F)C1C[CH]CC1     113.2
C-C   FC1C[CH]CC1 + F[C](F)F                      99.0
C-F   F[C](F)C1CCC(F)C1 + fluorine atom, [F]      128.1
C-H   F[C]1CCC(C(F)(F)F)C1 + hydrogen atom, [H]   99.9
C-H   FC1[CH]CC(C(F)(F)F)C1 + hydrogen atom, [H]  98.5
C-H   FC1C[CH]C(C(F)(F)F)C1 + hydrogen atom, [H]  98.2
C-H   FC1CC[C](C(F)(F)F)C1 + hydrogen atom, [H]   98.6
C-H   FC1[CH]C(C(F)(F)F)CC1 + hydrogen atom, [H]  99.9

FC1CCC(F)C1

bond  radicals formed                      enthalpy of homolysis (kcal/mol)
C-F   fluorine atom, [F] + FC1C[CH]CC1     113.0
C-H   F[C]1CCC(F)C1 + hydrogen atom, [H]   99.3
C-H   FC1[CH]CC(F)C1 + hydrogen atom, [H]  99.3
C-H   FC1[CH]C(F)CC1 + hydrogen atom, [H]  100.0

FC1CCC(S)C1

bond  radicals formed                       enthalpy of homolysis (kcal/mol)
C-F   fluorine atom, [F] + SC1C[CH]CC1      112.5
C-S   FC1C[CH]CC1 + sulfanyl radical, [SH]  71.7
C-H   F[C]1CCC(S)C1 + hydrogen atom, [H]    98.8
C-H   FC1[CH]CC(S)C1 + hydrogen atom, [H]   97.7
C-H   FC1C[CH]C(S)C1 + hydrogen atom, [H]   96.0
C-H   FC1CC[C](S)C1 + hydrogen atom, [H]    91.2
S-H   FC1CCC([S])C1 + hydrogen atom, [H]    87.7
C-H   FC1[CH]C(S)CC1 + hydrogen atom, [H]   97.1

N#CC1CCC(C#N)C1

bond  radicals formed                          enthalpy of homolysis (kcal/mol)
C-C   [C]#N + N#CC1C[CH]CC1                    116.2
C-H   N#C[C]1CCC(C#N)C1 + hydrogen atom, [H]   88.6
C-H   N#CC1[CH]CC(C#N)C1 + hydrogen atom, [H]  98.2
C-H   N#CC1[CH]C(C#N)CC1 + hydrogen atom, [H]  99.4

N#CC1CCC(c2ccccc2)C1

bond  radicals formed                               enthalpy of homolysis (kcal/mol)
C-C   [C]#N + [CH]1CCC(c2ccccc2)C1                  118.0
C-C   N#CC1C[CH]CC1 + phenyl radical, [c]1ccccc1    99.5
C-H   N#C[C]1CCC(c2ccccc2)C1 + hydrogen atom, [H]   88.2
C-H   N#CC1[CH]CC(c2ccccc2)C1 + hydrogen atom, [H]  98.1
C-H   N#CC1C[CH]C(c2ccccc2)C1 + hydrogen atom, [H]  97.0
C-H   N#CC1CC[C](c2ccccc2)C1 + hydrogen atom, [H]   83.8
C-H   N#CC1CCC(c2[c]cccc2)C1 + hydrogen atom, [H]   112.5
C-H   N#CC1CCC(c2c[c]ccc2)C1 + hydrogen atom, [H]   112.6
C-H   N#CC1CCC(c2cc[c]cc2)C1 + hydrogen atom, [H]   113.0
C-H   N#CC1[CH]C(c2ccccc2)CC1 + hydrogen atom, [H]  97.6

NC(=O)C1CCC(C(N)=O)C1

bond  radicals formed                                enthalpy of homolysis (kcal/mol)
C-N   amino radical, [NH2] + NC(=O)C1CCC([C]=O)C1    101.2
C-C   N[C]=O + NC(=O)C1C[CH]CC1                      88.0
N-H   [NH]C(=O)C1CCC(C(N)=O)C1 + hydrogen atom, [H]  113.5
C-H   NC(=O)[C]1CCC(C(N)=O)C1 + hydrogen atom, [H]   92.7
C-H   NC(=O)C1[CH]CC(C(N)=O)C1 + hydrogen atom, [H]  99.0
C-H   NC(=O)C1[CH]C(C(N)=O)CC1 + hydrogen atom, [H]  96.7

NC(=O)C1CCC(Cl)C1

bond  radicals formed                            enthalpy of homolysis (kcal/mol)
C-N   amino radical, [NH2] + O=[C]C1CCC(Cl)C1    99.4
C-C   N[C]=O + ClC1C[CH]CC1                      85.0
C-Cl  NC(=O)C1C[CH]CC1 + chlorine atom, [Cl]     84.7
N-H   [NH]C(=O)C1CCC(Cl)C1 + hydrogen atom, [H]  112.7
C-H   NC(=O)[C]1CCC(Cl)C1 + hydrogen atom, [H]   90.8
C-H   NC(=O)C1[CH]CC(Cl)C1 + hydrogen atom, [H]  97.7
C-H   NC(=O)C1C[CH]C(Cl)C1 + hydrogen atom, [H]  96.1
C-H   NC(=O)C1CC[C](Cl)C1 + hydrogen atom, [H]   96.9
C-H   NC(=O)C1[CH]C(Cl)CC1 + hydrogen atom, [H]  95.9